**Computed tautomers (gas phase, 298.15 K, ±1 to 3 kJ/mol)**

{"tautomer_a": "NCC(CC(N)=O)C(=O)NCC(N)=O", "tautomer_b": "N=C(O)CC(CN)C(O)=NCC(N)=O", "delta_h_a_to_b_kj_per_mol": 104, "delta_g_a_to_b_kj_per_mol": 105, "b_at_equilibrium": "<1"}
{"tautomer_a": "NCC(CC(N)=O)C(=O)NCC(N)=O", "tautomer_b": "N=C(O)CC(CN)C(O)=NC=C(N)O", "delta_h_a_to_b_kj_per_mol": 192, "delta_g_a_to_b_kj_per_mol": 193, "b_at_equilibrium": "<1"}
{"tautomer_a": "NCC(CC(N)=O)C(=O)NCC(N)=O", "tautomer_b": "N=C(O)CNC(=O)C(CN)CC(N)=O", "delta_h_a_to_b_kj_per_mol": 49, "delta_g_a_to_b_kj_per_mol": 51, "b_at_equilibrium": "<1"}
{"tautomer_a": "NCC(CC(N)=O)C(=O)NCC(N)=O", "tautomer_b": "N=C(O)CNC(O)=C(CN)CC(N)=O", "delta_h_a_to_b_kj_per_mol": 148, "delta_g_a_to_b_kj_per_mol": 150, "b_at_equilibrium": "<1"}
{"tautomer_a": "CC(=O)c1nccc(CN)n1", "tautomer_b": "C=C(O)c1nccc(CN)n1", "delta_h_a_to_b_kj_per_mol": 15, "delta_g_a_to_b_kj_per_mol": 19, "b_at_equilibrium": "<1"}
{"tautomer_a": "C#CCNC(=O)OCC1CC1", "tautomer_b": "C#CCN=C(O)OCC1CC1", "delta_h_a_to_b_kj_per_mol": 79, "delta_g_a_to_b_kj_per_mol": 80, "b_at_equilibrium": "<1"}
{"tautomer_a": "CC(N=O)c1ccco1", "tautomer_b": "CC(=NO)c1ccco1", "delta_h_a_to_b_kj_per_mol": -84, "delta_g_a_to_b_kj_per_mol": -80, "b_at_equilibrium": ">99"}
{"tautomer_a": "C=CCC(O)CC(=O)O", "tautomer_b": "C=CCC(O)C=C(O)O", "delta_h_a_to_b_kj_per_mol": 95, "delta_g_a_to_b_kj_per_mol": 96, "b_at_equilibrium": "<1"}
{"tautomer_a": "O=C(CCO)NCCl", "tautomer_b": "OCC=C(O)NCCl", "delta_h_a_to_b_kj_per_mol": 87, "delta_g_a_to_b_kj_per_mol": 89, "b_at_equilibrium": "<1"}
{"tautomer_a": "O=C(CCO)NCCl", "tautomer_b": "OCCC(O)=NCCl", "delta_h_a_to_b_kj_per_mol": 61, "delta_g_a_to_b_kj_per_mol": 62, "b_at_equilibrium": "<1"}
{"tautomer_a": "C=Cc1cc(OC(C)=O)n[nH]1", "tautomer_b": "C=Cc1cc(OC(C)=O)[nH]n1", "delta_h_a_to_b_kj_per_mol": 0, "delta_g_a_to_b_kj_per_mol": 2, "b_at_equilibrium": 33}
{"tautomer_a": "C=Cc1cc(OC(C)=O)n[nH]1", "tautomer_b": "C=Cc1cc(OC(=C)O)[nH]n1", "delta_h_a_to_b_kj_per_mol": 115, "delta_g_a_to_b_kj_per_mol": 118, "b_at_equilibrium": "<1"}
{"tautomer_a": "C=Cc1cc(OC(C)=O)n[nH]1", "tautomer_b": "C=Cc1cc(OC(=C)O)n[nH]1", "delta_h_a_to_b_kj_per_mol": 97, "delta_g_a_to_b_kj_per_mol": 101, "b_at_equilibrium": "<1"}
{"tautomer_a": "C=Cc1cc(OC(C)=O)n[nH]1", "tautomer_b": "C=C(O)OC1=CC(=CC)N=N1", "delta_h_a_to_b_kj_per_mol": 180, "delta_g_a_to_b_kj_per_mol": 183, "b_at_equilibrium": "<1"}
{"tautomer_a": "CC(=O)NCC=CC(=O)CNC(C)=O", "tautomer_b": "C=C(O)NC=C(O)C=CCNC(=C)O", "delta_h_a_to_b_kj_per_mol": 234, "delta_g_a_to_b_kj_per_mol": 238, "b_at_equilibrium": "<1"}
{"tautomer_a": "CC(=O)NCC=CC(=O)CNC(C)=O", "tautomer_b": "CC(O)=NC=C(O)C=CCN=C(C)O", "delta_h_a_to_b_kj_per_mol": 119, "delta_g_a_to_b_kj_per_mol": 119, "b_at_equilibrium": "<1"}
{"tautomer_a": "CC(=O)NCC=CC(=O)CNC(C)=O", "tautomer_b": "C=C(O)NCC=CC(=O)CNC(=C)O", "delta_h_a_to_b_kj_per_mol": 211, "delta_g_a_to_b_kj_per_mol": 215, "b_at_equilibrium": "<1"}
{"tautomer_a": "CC(=O)NCC=CC(=O)CNC(C)=O", "tautomer_b": "C=C(O)NCC=CC(=O)CN=C(C)O", "delta_h_a_to_b_kj_per_mol": 162, "delta_g_a_to_b_kj_per_mol": 167, "b_at_equilibrium": "<1"}
{"tautomer_a": "CC(=N)C#N", "tautomer_b": "C=C(N)C#N", "delta_h_a_to_b_kj_per_mol": 9, "delta_g_a_to_b_kj_per_mol": 10, "b_at_equilibrium": 2}
{"tautomer_a": "CC(=O)Oc1nc(C(N)=O)c[nH]1", "tautomer_b": "C=C(O)OC1=NC(C(=N)O)C=N1", "delta_h_a_to_b_kj_per_mol": 217, "delta_g_a_to_b_kj_per_mol": 223, "b_at_equilibrium": "<1"}
{"tautomer_a": "CC(=O)Oc1nc(C(N)=O)c[nH]1", "tautomer_b": "C=C(O)Oc1nc(C(=N)O)c[nH]1", "delta_h_a_to_b_kj_per_mol": 152, "delta_g_a_to_b_kj_per_mol": 157, "b_at_equilibrium": "<1"}
{"tautomer_a": "CC(=O)Oc1nc(C(N)=O)c[nH]1", "tautomer_b": "CC(=O)OC1=NC(C(N)=O)C=N1", "delta_h_a_to_b_kj_per_mol": 76, "delta_g_a_to_b_kj_per_mol": 76, "b_at_equilibrium": "<1"}
{"tautomer_a": "CC(=O)OCC(CF)C(=O)O", "tautomer_b": "C=C(O)OCC(CF)C(=O)O", "delta_h_a_to_b_kj_per_mol": 114, "delta_g_a_to_b_kj_per_mol": 114, "b_at_equilibrium": "<1"}
{"tautomer_a": "CC(=O)OCC(CF)C(=O)O", "tautomer_b": "CC(=O)OCC(CF)=C(O)O", "delta_h_a_to_b_kj_per_mol": 64, "delta_g_a_to_b_kj_per_mol": 66, "b_at_equilibrium": "<1"}
{"tautomer_a": "CC(=O)OCC(CF)C(=O)O", "tautomer_b": "C=C(O)OCC(CF)=C(O)O", "delta_h_a_to_b_kj_per_mol": 200, "delta_g_a_to_b_kj_per_mol": 200, "b_at_equilibrium": "<1"}
{"tautomer_a": "CC(=O)CNC(=O)C(N)C=O", "tautomer_b": "CC(O)=CNC(=O)C(N)C=O", "delta_h_a_to_b_kj_per_mol": 23, "delta_g_a_to_b_kj_per_mol": 31, "b_at_equilibrium": "<1"}
{"tautomer_a": "CC(=O)CNC(=O)C(N)C=O", "tautomer_b": "C=C(O)CN=C(O)C(N)C=O", "delta_h_a_to_b_kj_per_mol": 102, "delta_g_a_to_b_kj_per_mol": 108, "b_at_equilibrium": "<1"}
{"tautomer_a": "CC(=O)CNC(=O)C(N)C=O", "tautomer_b": "CC(O)=CN=C(O)C(=N)CO", "delta_h_a_to_b_kj_per_mol": 72, "delta_g_a_to_b_kj_per_mol": 76, "b_at_equilibrium": "<1"}
{"tautomer_a": "CC(=O)CNC(=O)C(N)C=O", "tautomer_b": "C=C(O)CNC(O)C(=N)C=O", "delta_h_a_to_b_kj_per_mol": 162, "delta_g_a_to_b_kj_per_mol": 169, "b_at_equilibrium": "<1"}